**Heats of reaction, computed (isolated molecules, 298.15 K, from a machine-learned potential, ±3 kJ/mol)**

reaction: ΔH (kJ/mol)
C1CCC2OCCC2C1 + chlorine (ClCl) -> ClC1CCCC2CCOC12 + hydrogen chloride (Cl): -125.3
C1CCC2OCNC2SC1 + chlorine (ClCl) -> ClC1CCSC2NCOC2C1 + hydrogen chloride (Cl): -129.7
C1CCC2OCOC2C1 + chlorine (ClCl) -> ClC1CCCC2OCOC12 + hydrogen chloride (Cl): -127.6
C1CCC2SCC2C1 + chlorine (ClCl) -> ClC12CCCCC1SC2 + hydrogen chloride (Cl): -146.6